Reaction enthalpies from bond strengths, calculated (isolated molecules, 298.15 K, bond dissociation enthalpies in kJ/mol, ±2 kJ/mol)

CN(CS)N=O + Cl → CN(CCl)N=O + S
Broken: C-S in CN(CS)N=O 268.3, Cl-H in Cl 431.1
Formed: C-Cl in CN(CCl)N=O 306.5, S-H in S 380.5
ΔH = 699.4 - 687.0 = 12.4 kJ/mol

C=CC(C)(C)CCC + ClCl → CCl + C=CC(C)(Cl)CCC
Broken: C-C in C=CC(C)(C)CCC 304.0, Cl-Cl in ClCl 242.0
Formed: C-Cl in CCl 349.7, C-Cl in C=CC(C)(Cl)CCC 292.7
ΔH = 546.0 - 642.4 = -96.4 kJ/mol

CCCC(=S)OC + N → COC(=S)CN + CC
Broken: C-C in CCCC(=S)OC 328.5, N-H in N 448.6
Formed: C-N in COC(=S)CN 312.3, C-H in CC 422.8
ΔH = 777.1 - 735.1 = 42.0 kJ/mol

O=S(=O)(NCCO)c1nnsn1 + [H][H] → NS(=O)(=O)c1nnsn1 + CCO
Broken: N-C in O=S(=O)(NCCO)c1nnsn1 399.7, H-H in [H][H] 435.4
Formed: N-H in NS(=O)(=O)c1nnsn1 460.3, C-H in CCO 426.3
ΔH = 835.1 - 886.6 = -51.5 kJ/mol

O=C(O)C1CCSCC1 + [H][H] → O=CC1CCSCC1 + O
Broken: C-O in O=C(O)C1CCSCC1 456.4, H-H in [H][H] 435.4
Formed: C-H in O=CC1CCSCC1 373.6, O-H in O 496.4
ΔH = 891.8 - 870.0 = 21.8 kJ/mol